Calculated geometry (isolated molecules, Å, at the energy minimum)

12
C2H3N3O3S
C -1.4842 1.0190 -0.6010
H -1.5039 1.4767 -1.5732
H 2.0407 -0.6196 1.3417
C -0.4754 0.2312 0.0143
H 1.3459 -2.0218 0.6825
O 0.8130 -1.0984 -1.7391
N -2.4780 1.1295 0.2297
S 1.0942 -0.2463 -0.6392
O 1.8382 0.9548 -0.7757
N 1.7934 -1.1340 0.5097
N -0.8715 -0.1210 1.2016
O -2.1124 0.4298 1.3487
SMILES: NS(=O)(=O)c1cnon1